Calculated bonds broken and formed (gas phase, 298.15 K, bond dissociation enthalpies in kJ/mol, machine-learned potential, ±2 kJ/mol)

COP(=O)(CCCC1CC1)OC + Cl -> COP(=O)(CCC(Cl)C1CC1)OC + [H][H]: ΔH 44.9 kJ/mol
  broken: C-H in COP(=O)(CCCC1CC1)OC 405.4, Cl-H in Cl 431.1
  formed: C-Cl in COP(=O)(CCC(Cl)C1CC1)OC 356.2, H-H in [H][H] 435.4